A distorted molecule: computed positions (Å) and forces (eV/Å, ±0.009); atoms in the order of the SMILES, hydrogens last

Clc1ccc(C=C=CCBr)cc1

Energy above the relaxed shape: 8.39 eV

atom x y z Fx Fy Fz
Cl1 3.17 3.60 -0.77 4.23 4.57 -0.31
C2 2.04 2.52 -0.82 -3.55 -2.27 -1.65
C3 1.28 2.28 -2.03 -2.27 -13.35 22.85
C4 0.43 0.99 -1.95 6.58 10.00 -1.45
C5 0.30 0.36 -0.86 -6.30 -5.70 -2.25
C6 -0.80 -0.69 -0.98 1.76 -3.02 4.53
C7 -0.88 -1.65 0.00 -0.49 -1.55 1.43
C8 -1.09 -2.59 1.03 0.60 2.33 -0.23
C9 -2.19 -2.21 2.27 -2.19 1.78 -9.85
Br10 -1.47 -1.85 3.75 2.84 1.19 6.03
C11 0.85 0.77 0.19 4.87 0.38 11.05
C12 1.85 1.83 0.37 -3.90 -3.03 -0.60
H13 1.33 2.60 -2.77 1.97 9.38 -19.73
H14 0.07 0.94 -2.83 -3.51 -1.75 -6.24
H15 -1.30 -0.94 -1.86 -0.53 0.42 -1.24
H16 -0.44 -3.56 1.32 -1.49 2.55 -1.24
H17 -2.94 -1.28 1.85 2.18 -2.69 1.00
H18 -2.71 -3.10 2.14 -1.50 -1.47 0.89
H19 0.64 0.00 1.11 0.49 2.30 -1.64
H20 2.17 2.07 1.41 0.23 -0.05 -1.35

Bond to hydrogen, length, relaxed length, force on H away from its neighbour:
C3–H13 0.81 1.08 21.91
C4–H14 0.95 1.08 7.19
C6–H15 1.04 1.08 1.20
C8–H16 1.20 1.08 -3.16
C9–H17 1.27 1.08 -3.60
C9–H18 1.04 1.09 1.90
C11–H19 1.22 1.08 -2.78
C12–H20 1.11 1.08 -1.20